Bond dissociation enthalpy by substituent (calculated, gas phase, 298.15 K, ±0.4 kcal/mol)

| substituent | molecule | product | bond dissociation enthalpy (kcal/mol) |
| --- | --- | --- | --- |
| isopropyl | CC(C)CC(C)(N)C#N | C[C](C#N)CC(C)C + [NH2] | 75.4 |
| H | CC(C)(N)C#N | C[C](C)C#N + [NH2] | 77.5 |
| hydroxymethyl | CC(N)(C#N)CCO | C[C](C#N)CCO + [NH2] | 78.2 |
| chloro | CC(N)(C#N)CCl | C[C](C#N)CCl + [NH2] | 78.2 |
| aminomethyl | CC(N)(C#N)CCN | C[C](C#N)CCN + [NH2] | 78.3 |
| 4-pyridyl | CC(N)(C#N)Cc1ccncc1 | C[C](C#N)Cc1ccncc1 + [NH2] | 78.8 |
| vinyl | C=CCC(C)(N)C#N | C=CC[C](C)C#N + [NH2] | 78.9 |
| phenoxy | CC(N)(C#N)COc1ccccc1 | C[C](C#N)COc1ccccc1 + [NH2] | 79.5 |
| amino | CC(N)(C#N)CN | C[C](C#N)CN + [NH2] | 79.7 |
| hydroxy | CC(N)(C#N)CO | C[C](C#N)CO + [NH2] | 80.3 |